## Reaction energies, calculated (isolated molecules, 298.15 K, machine-learned potential, ±0.6 kcal/mol)

| reaction | type | ΔH (kcal/mol) | Gibbs energy of reaction (kcal/mol) | log10 K |
| --- | --- | --- | --- | --- |
| FN1CCC(Cl)CC1 + Br ⇌ FN1CCC(Br)CC1 + Cl | reverse of the exchange of bromine for chlorine | -1.6 | -1.8 | 1.3 |
| NC1CCN(F)CC1 + Br ⇌ FN1CCC(Br)CC1 + N | reverse of the exchange of bromine for amino | -4.6 | -5.2 | 3.8 |
| FN1CCC(Cl)(Br)CC1 + Cl ⇌ FN1CCC(Br)CC1 + ClCl | reverse of the chlorination of a saturated carbon | 28.1 | 27.1 | -19.9 |
| FN1CC=CCC1 + Br ⇌ FN1CCC(Br)CC1 | reverse of the loss of hydrogen bromide | -18.2 | -7.3 | 5.3 |
| FN1CCC(Br)C(Cl)C1 + Cl ⇌ FN1CCC(Br)CC1 + ClCl | reverse of the chlorination of a saturated carbon | 28.4 | 27.5 | -20.1 |
| FN1CC=CCC1 + Cl ⇌ FN1CCC(Cl)CC1 | reverse of the loss of hydrogen chloride | -16.6 | -5.5 | 4.0 |
| OC1CCN(F)CC1 + Cl ⇌ FN1CCC(Cl)CC1 + O | reverse of the exchange of chlorine for hydroxyl | -5.3 | -5.7 | 4.2 |
| FN1CCC(Cl)CC1Cl + Cl ⇌ FN1CCC(Cl)CC1 + ClCl | reverse of the chlorination of a saturated carbon | 28.0 | 27.3 | -20.0 |
| FN1CCC(Cl)(Cl)CC1 + Cl ⇌ FN1CCC(Cl)CC1 + ClCl | reverse of the chlorination of a saturated carbon | 28.6 | 27.7 | -20.3 |
| FN1CCCC(Cl)C1 + Cl ⇌ FN1CCCCC1 + ClCl | reverse of the chlorination of a saturated carbon | 30.1 | 29.6 | -21.7 |
| FN1CCC(Cl)CC1 + Cl ⇌ FN1CCCCC1 + ClCl | reverse of the chlorination of a saturated carbon | 31.0 | 30.4 | -22.3 |
| N#CC1(Cl)CCN(S)CC1 + Cl ⇌ N#CC1CCN(S)CC1 + ClCl | reverse of the chlorination of a saturated carbon | 26.8 | 26.1 | -19.1 |
| N#CC1CCN(S)CC1Cl + Cl ⇌ N#CC1CCN(S)CC1 + ClCl | reverse of the chlorination of a saturated carbon | 28.6 | 28.0 | -20.5 |
| C#N + CC1CCN(S)CC1 ⇌ N#CC1CCN(S)CC1 + C | reverse of the exchange of groups with methane | -13.4 | -12.8 | 9.4 |
| NC(=O)C1CCN(S)CC1 ⇌ N#CC1CCN(S)CC1 + O | reverse of the addition of water to the C≡N bond | 16.7 | 6.0 | -4.4 |
| N#CC1CCNCC1Cl + Cl ⇌ N#CC1CCNCC1 + ClCl | reverse of the chlorination of a saturated carbon | 29.6 | 29.0 | -21.3 |
| N#CC1CCNC(Cl)C1 + Cl ⇌ N#CC1CCNCC1 + ClCl | reverse of the chlorination of a saturated carbon | 35.9 | 35.5 | -26.0 |
| C#N + CC1CCNCC1 ⇌ N#CC1CCNCC1 + C | reverse of the exchange of groups with methane | -9.5 | -9.1 | 6.7 |
| NC(=O)C1CCNCC1 ⇌ N#CC1CCNCC1 + O | reverse of the addition of water to the C≡N bond | 16.2 | 5.6 | -4.1 |
| N#CN1CCC(F)(Cl)CC1 + Cl ⇌ N#CN1CCC(F)CC1 + ClCl | reverse of the chlorination of a saturated carbon | 31.8 | 31.0 | -22.7 |
| N#CN1CCC(F)CC1Cl + Cl ⇌ N#CN1CCC(F)CC1 + ClCl | reverse of the chlorination of a saturated carbon | 30.5 | 30.0 | -22.0 |
| NC(=O)N1CCC(F)CC1 ⇌ N#CN1CCC(F)CC1 + O | reverse of the addition of water to the C≡N bond | 29.5 | 17.9 | -13.1 |
| N#CN1CCC(O)(Cl)CC1 + Cl ⇌ N#CN1CCC(O)CC1 + ClCl | reverse of the chlorination of a saturated carbon | 35.2 | 34.3 | -25.2 |
| N#CN1CCC(O)CC1Cl + Cl ⇌ N#CN1CCC(O)CC1 + ClCl | reverse of the chlorination of a saturated carbon | 31.6 | 31.0 | -22.8 |
| N#CN1CC=CCC1 + O ⇌ N#CN1CCC(O)CC1 | reverse of the loss of water | -11.3 | 0.3 | -0.2 |
| NC(=O)N1CCC(O)CC1 ⇌ N#CN1CCC(O)CC1 + O | reverse of the addition of water to the C≡N bond | 29.2 | 17.5 | -12.9 |
| N#CN1CCC(=O)CC1 + [H][H] ⇌ N#CN1CCC(O)CC1 | reverse of the loss of hydrogen from the alcohol | -16.3 | -7.3 | 5.3 |
| N#CN1CCC(S)CC1Cl + Cl ⇌ N#CN1CCC(S)CC1 + ClCl | reverse of the chlorination of a saturated carbon | 31.9 | 31.2 | -22.9 |
| N#CN1CCC(S)C(Cl)C1 + Cl ⇌ N#CN1CCC(S)CC1 + ClCl | reverse of the chlorination of a saturated carbon | 29.5 | 28.8 | -21.1 |
| NC(=O)N1CCC(S)CC1 ⇌ N#CN1CCC(S)CC1 + O | reverse of the addition of water to the C≡N bond | 29.5 | 17.6 | -12.9 |
| N#CN1CCCC(Cl)C1 + Cl ⇌ N#CN1CCCCC1 + ClCl | reverse of the chlorination of a saturated carbon | 30.4 | 29.9 | -21.9 |
| N#CN1CCCCC1Cl + Cl ⇌ N#CN1CCCCC1 + ClCl | reverse of the chlorination of a saturated carbon | 32.2 | 31.6 | -23.1 |
| NC(=O)N1CCCCC1 ⇌ N#CN1CCCCC1 + O | reverse of the addition of water to the C≡N bond | 28.7 | 17.1 | -12.6 |
| CC1CCNCC1 + NC=O ⇌ NC(=O)C1CCNCC1 + C | reverse of the exchange of groups with methane | -7.4 | -5.8 | 4.3 |
| NC(=O)C1CCNC(Cl)C1 + Cl ⇌ NC(=O)C1CCNCC1 + ClCl | reverse of the chlorination of a saturated carbon | 32.0 | 31.3 | -23.0 |
| NC(=O)C1CCNCC1Cl + Cl ⇌ NC(=O)C1CCNCC1 + ClCl | reverse of the chlorination of a saturated carbon | 32.3 | 31.2 | -22.9 |
| N + O=C(O)C1CCNCC1 ⇌ NC(=O)C1CCNCC1 + O | reverse of the hydrolysis of the C(=O)-N bond | -0.8 | -1.5 | 1.1 |
| NC1CCN(Br)CC1Cl + Cl ⇌ NC1CCN(Br)CC1 + ClCl | reverse of the chlorination of a saturated carbon | 30.8 | 30.1 | -22.1 |
| NC1CCN(Br)C(Cl)C1 + Cl ⇌ NC1CCN(Br)CC1 + ClCl | reverse of the chlorination of a saturated carbon | 29.0 | 28.5 | -20.9 |
| NC1CCN(F)C(Cl)C1 + Cl ⇌ NC1CCN(F)CC1 + ClCl | reverse of the chlorination of a saturated carbon | 28.8 | 28.3 | -20.7 |
| NC1CCN(F)CC1Cl + Cl ⇌ NC1CCN(F)CC1 + ClCl | reverse of the chlorination of a saturated carbon | 31.0 | 30.1 | -22.1 |